Tautomeric equilibria, calculated (gas phase, 298.15 K, from a machine-learned potential, ±0.016 eV)

tautomer A: tautomer B, ΔH (A to B) (eV), ΔG (A to B) (eV), B at equilibrium (%)
C=C(O)NCC(O)CO: CC(=O)NCC(O)CO, -1.221, -1.203, >99
CC(O)=NCC(O)CO: CC(=O)NCC(O)CO, -0.681, -0.631, >99
C=C(C)C1CN=C1O: C=C(C)C1CNC1=O, -0.679, -0.699, >99
C=C(C)C1=C(O)NC1: C=C(C)C1CNC1=O, -1.117, -1.133, >99
COC1=C(O)OCC1: COC1CCOC1=O, -1.182, -1.138, >99
C#CC=C(O)F: C#CCC(=O)F, -0.672, -0.695, >99
NCCC(N)=C(N)O: NCCC(N)C(N)=O, -0.946, -0.952, >99
NCC=C(N)C(N)O: NCCC(N)C(N)=O, -1.094, -1.074, >99
N=C(CCN)C(N)O: NCCC(N)C(N)=O, -0.886, -0.887, >99
N=C(O)C(N)CCN: NCCC(N)C(N)=O, -0.542, -0.558, >99
O=CCC(O)=C=[N+]([O-])O: O=CCC(=O)C[N+](=O)[O-], -1.971, -1.928, >99
O=CC=C(O)C[N+](=O)[O-]: O=CCC(=O)C[N+](=O)[O-], 0.146, 0.104, 2
O=CCC(=O)C=[N+]([O-])O: O=CCC(=O)C[N+](=O)[O-], -0.183, -0.222, >99
O=CCC(O)=C[N+](=O)[O-]: O=CCC(=O)C[N+](=O)[O-], 0.008, -0.022, 70
CNC(O)=CP(=O)(O)O: CNC(=O)CP(=O)(O)O, -0.631, -0.644, >99
CN=C(O)CP(=O)(O)O: CNC(=O)CP(=O)(O)O, -0.663, -0.682, >99
C=C(O)NCC=CBr: CC(=O)NCC=CBr, -1.071, -1.113, >99
CC(O)=NCC=CBr: CC(=O)NCC=CBr, -0.541, -0.561, >99
COC(O)=C[N+](=O)[O-]: COC(=O)C[N+](=O)[O-], -0.433, -0.491, >99
COC(=O)C=[N+]([O-])O: COC(=O)C[N+](=O)[O-], -0.222, -0.280, >99
COC(O)=C=[N+]([O-])O: COC(=O)C[N+](=O)[O-], -2.520, -2.533, >99
CC1=C(O)OC(S)C1: CC1CC(S)OC1=O, -1.015, -0.990, >99
CC(=O)C(=O)CC=CO: CC(=O)C(=O)CCC=O, -0.293, -0.325, >99
C=C(O)C(O)=CCC=O: CC(=O)C(=O)CCC=O, -0.757, -0.808, >99
C=C(O)C(O)C=CC=O: CC(=O)C(=O)CCC=O, -0.998, -1.018, >99
CC(=O)C(O)=CC=CO: CC(=O)C(=O)CCC=O, -0.178, -0.235, >99
O=C(O)C=CNCO: O=C(O)CC=NCO, 0.177, 0.164, <1
OCN=CC=C(O)O: O=C(O)CC=NCO, -0.320, -0.348, >99